## Calculated reaction enthalpies from bond strengths (isolated molecules, 298.15 K, bond dissociation enthalpies in kJ/mol, from a machine-learned potential, ±2 kJ/mol)

CC(=O)Oc1ccc(Cl)nn1 + ClCl -> Cl + CC(=O)Oc1nnc(Cl)cc1Cl: ΔH -112 kJ/mol
  broken: H-C in CC(=O)Oc1ccc(Cl)nn1 472, Cl-Cl in ClCl 242
  formed: H-Cl in Cl 431, C-Cl in CC(=O)Oc1nnc(Cl)cc1Cl 395

CC(=O)Oc1ccc(O)nn1 + C -> COc1ccc(O)nn1 + CC=O: ΔH 94 kJ/mol
  broken: O-C in CC(=O)Oc1ccc(O)nn1 332, C-H in C 438
  formed: O-C in COc1ccc(O)nn1 303, C-H in CC=O 373

CC(=O)Oc1ccc([N+](=O)[O-])nn1 + CCl -> C + O=C(CCl)Oc1ccc([N+](=O)[O-])nn1: ΔH 12 kJ/mol
  broken: H-C in CC(=O)Oc1ccc([N+](=O)[O-])nn1 413, C-Cl in CCl 350
  formed: H-C in C 438, C-Cl in O=C(CCl)Oc1ccc([N+](=O)[O-])nn1 313

CC(=O)c1ccc(C(C)(C)C)nn1 + CCl -> CC(=O)c1ccc(C)nn1 + CC(C)(C)Cl: ΔH -24 kJ/mol
  broken: C-C in CC(=O)c1ccc(C(C)(C)C)nn1 412, C-Cl in CCl 350
  formed: C-C in CC(=O)c1ccc(C)nn1 429, C-Cl in CC(C)(C)Cl 357